**Proton affinities (calculated, isolated molecules, 298.15 K, from a machine-learned potential, ±1.8 kJ/mol)**

CNOC(C)=O

ion formed,atom,proton affinity (kJ/mol)
C[NH2+]OC(C)=O,N,883.2

Fc1n[nH]nc1F

ion formed,atom,proton affinity (kJ/mol)
Fc1n[nH][nH+]c1F,N,760.9

CS(=O)(=O)c1cccc2ccccc12

ion formed,atom,proton affinity (kJ/mol)
CS(=O)(=[OH+])c1cccc2ccccc12,O,837.8